Calculated conformers (gas phase, atoms numbered as in the SMILES, hydrogens last, ±0.4 kJ/mol):

c1ccc(O[C@@H]2CC[C@H](c3cccs3)CC2)cc1

conformer	shape	ΔE (kJ/mol)
1	C3-C4-O5-C6 -171°; C4-O5-C6-C7 -166°; C8-C9-C10-C11 123°; O5 on C6 axial; C10 on C9 equatorial	0.00
2	C3-C4-O5-C6 8°; C4-O5-C6-C7 -165°; C8-C9-C10-C11 -74°; O5 on C6 axial; C10 on C9 equatorial	1.74
3	C3-C4-O5-C6 3°; C4-O5-C6-C7 -162°; C8-C9-C10-C11 -65°; O5 on C6 axial; C10 on C9 equatorial	1.82

c1ccc(O[C@@H]2CC[C@@H](c3cccs3)CC2)cc1

conformer	shape	ΔE (kJ/mol)
1	C3-C4-O5-C6 3°; C4-O5-C6-C7 -161°; C8-C9-C10-C11 -117°; O5 on C6 equatorial; C10 on C9 equatorial	0.00
2	C3-C4-O5-C6 -4°; C4-O5-C6-C7 -77°; C8-C9-C10-C11 57°; O5 on C6 equatorial; C10 on C9 equatorial	2.39
3	C3-C4-O5-C6 92°; C4-O5-C6-C7 64°; C8-C9-C10-C11 -112°; O5 on C6 equatorial; C10 on C9 equatorial	14.70

c1coc([C@@H]2CC[C@H](C3CC3)CC2)c1

conformer	shape	ΔE (kJ/mol)
1	O3-C4-C5-C6 -62°; C7-C8-C9-C10 82°; C4 on C5 equatorial; C9 on C8 axial	0.00
2	O3-C4-C5-C6 -175°; C7-C8-C9-C10 0°; C4 on C5 equatorial; C9 on C8 axial	12.78
3	O3-C4-C5-C6 64°; C7-C8-C9-C10 -50°; C4 on C5 equatorial; C9 on C8 axial	16.99
4	O3-C4-C5-C6 60°; C7-C8-C9-C10 82°	20.99